**Isomers, calculated (isolated molecules, 298.15 K)**

**C6H13NO2 (±0.008 eV)**

isomer,relative enthalpy (eV)
CO[C@@H]1CO[C@@H](CN)C1,0.000
CO[C@@H]1CO[C@H](CN)C1,0.007

**C6H6O2S (±0.018 eV)**

isomer,relative enthalpy (eV)
CC(=O)c1ccc(O)s1,0.000
COc1ccc(C=O)s1,0.674